Conformers of CCCC(=S)OC, calculated (isolated molecules, atoms numbered as in the SMILES, hydrogens last, ±0.1 kcal/mol)

conformer,shape,ΔE (kcal/mol)
1,C1-C2-C3-C4 179°; C2-C3-C4-S5 99°; C3-C4-O6-C7 178°,0.00
2,C1-C2-C3-C4 64°; C2-C3-C4-S5 -115°; C3-C4-O6-C7 180°,0.12